Computed reaction enthalpies from bond strengths (gas phase, 298.15 K, bond dissociation enthalpies in kJ/mol, ±2 kJ/mol):

CC(=O)c1ccc(C(F)(F)F)o1 + OO (hydrogen peroxide) → Oc1ccc(C(F)(F)F)o1 + CC(=O)O (acetic acid): ΔH -301.9 kJ/mol
  broken: C-C in CC(=O)c1ccc(C(F)(F)F)o1 445.4, O-O in OO (hydrogen peroxide) 209.5
  formed: C-O in Oc1ccc(C(F)(F)F)o1 499.3, C-O in CC(=O)O (acetic acid) 457.5

CC(=O)c1ccc(C(N)=O)o1 + N (ammonia) → CC(N)=O (acetamide) + NC(=O)c1ccco1 (2-carbamoylfuran): ΔH -20.4 kJ/mol
  broken: C-C in CC(=O)c1ccc(C(N)=O)o1 442.4, N-H in N (ammonia) 448.6
  formed: C-N in CC(N)=O (acetamide) 410.2, C-H in NC(=O)c1ccco1 (2-carbamoylfuran) 501.2